## Conformers (calculated, isolated molecules, atoms numbered as in the SMILES, hydrogens last, from a machine-learned potential, ±0.1 kcal/mol)

### O=C(O)n1ccc(/C=N/O)c1S

conformer	shape	relative energy (kcal/mol)
1	O1-C2-O3-H13 0°; O1-C2-N4-C5 180°; C6-C7-C8-N9 179°; C8-N9-O10-H17 180°; C7-C11-S12-H18 0°	0.00
2	O1-C2-O3-H13 -1°; O1-C2-N4-C5 166°; C6-C7-C8-N9 5°; C8-N9-O10-H17 -179°; C7-C11-S12-H18 -146°	0.82
3	O1-C2-O3-H13 0°; O1-C2-N4-C5 0°; C6-C7-C8-N9 -180°; C8-N9-O10-H17 180°; C7-C11-S12-H18 0°	0.97
4	O1-C2-O3-H13 0°; O1-C2-N4-C5 178°; C6-C7-C8-N9 4°; C8-N9-O10-H17 -180°; C7-C11-S12-H18 3°	1.78
5	O1-C2-O3-H13 0°; O1-C2-N4-C5 179°; C6-C7-C8-N9 179°; C8-N9-O10-H17 -180°; C7-C11-S12-H18 -179°	1.97

### O=C(CC(F)F)C[C@H](O)C(F)F

conformer	shape	relative energy (kcal/mol)
1	O1-C2-C3-C4 -77°; C2-C3-C4-F5 -179°; O1-C2-C7-C8 -56°; C2-C7-C8-O9 55°; C7-C8-O9-H19 -32°; hydrogen bond O9-H···O1 1.94 Å	0.00
2	O1-C2-C3-C4 31°; C2-C3-C4-F5 70°; O1-C2-C7-C8 0°; C2-C7-C8-O9 57°; C7-C8-O9-H19 -60°; hydrogen bond O9-H···O1 2.12 Å	0.37
3	O1-C2-C3-C4 -26°; C2-C3-C4-F5 173°; O1-C2-C7-C8 -4°; C2-C7-C8-O9 -170°; C7-C8-O9-H19 -172°	0.47
4	O1-C2-C3-C4 87°; C2-C3-C4-F5 62°; O1-C2-C7-C8 80°; C2-C7-C8-O9 51°; C7-C8-O9-H19 -179°	0.94
5	O1-C2-C3-C4 -82°; C2-C3-C4-F5 -180°; O1-C2-C7-C8 -85°; C2-C7-C8-O9 -61°; C7-C8-O9-H19 178°	1.11

### CO[C@]12CCCCC[C@H](B(O)O)[C@@H]1CCCOC2

conformer	shape	relative energy (kcal/mol)
1	C1-O2-C3-C4 -38°; C8-C9-B10-O11 -80°; C9-B10-O11-H33 1°; C9-B10-O12-H34 -177°; hydrogen bond O11-H···O2 1.77 Å	0.00
2	C1-O2-C3-C4 -48°; C8-C9-B10-O11 158°; C9-B10-O11-H33 179°; C9-B10-O12-H34 176°	2.03
3	C1-O2-C3-C4 -75°; C8-C9-B10-O11 -5°; C9-B10-O11-H33 179°; C9-B10-O12-H34 -1°	3.91
4	C1-O2-C3-C4 -65°; C8-C9-B10-O11 -158°; C9-B10-O11-H33 -177°; C9-B10-O12-H34 177°	5.08
5	C1-O2-C3-C4 -65°; C8-C9-B10-O11 -2°; C9-B10-O11-H33 179°; C9-B10-O12-H34 180°	5.14

### CO[C@]12CCCCC[C@@H](B(O)O)[C@H]1CCCOC2

conformer	shape	relative energy (kcal/mol)
1	C1-O2-C3-C4 -174°; C8-C9-B10-O11 -44°; C9-B10-O11-H33 2°; C9-B10-O12-H34 178°	0.00
2	C1-O2-C3-C4 -66°; C8-C9-B10-O11 180°; C9-B10-O11-H33 176°; C9-B10-O12-H34 -174°	0.38
3	C1-O2-C3-C4 179°; C8-C9-B10-O11 -179°; C9-B10-O11-H33 178°; C9-B10-O12-H34 -178°	2.94
4	C1-O2-C3-C4 -55°; C8-C9-B10-O11 147°; C9-B10-O11-H33 174°; C9-B10-O12-H34 -176°	4.98